**Calculated electron affinities of radicals (isolated molecules, 298.15 K, ±0.6 kcal/mol)**

| radical | anion | electron affinity (kcal/mol) |
| --- | --- | --- |
| [O]C(=O)C1(F)CO1 | O=C([O-])C1(F)CO1 | 93.3 |
| [CH2]C(=O)C(O)c1ccc([N+](=O)[O-])cc1 | [CH2-]C(=O)C(O)c1ccc([N+](=O)[O-])cc1 | 65.3 |
| CC(=O)[C](O)c1ccc([N+](=O)[O-])cc1 | CC(=O)[C-](O)c1ccc([N+](=O)[O-])cc1 | 58.3 |
| CC(=O)C([O])c1ccc([N+](=O)[O-])cc1 | CC(=O)C([O-])c1ccc([N+](=O)[O-])cc1 | 71.7 |
| [CH2]S(=O)(=O)C(C=O)C=CC1CO1 | [CH2-]S(=O)(=O)C(C=O)C=CC1CO1 | 65.4 |
| CS(=O)(=O)[C](C=O)C=CC1CO1 | CS(=O)(=O)[C-](C=O)C=CC1CO1 | 71.2 |